## Electron affinities of radicals (calculated, isolated molecules, 298.15 K, ±0.6 kcal/mol)

radical,anion,electron affinity (kcal/mol)
[CH2]C(=O)OCNC(=O)CF,[CH2-]C(=O)OCNC(=O)CF,51.3
CC(=O)OC[N]C(=O)CF,CC(=O)OC[N-]C(=O)CF,77.6
CC(=O)OCNC(=O)[CH]F,CC(=O)OCNC(=O)[CH-]F,39.8
[CH2]C(=O)OCNC(=O)CO,[CH2-]C(=O)OCNC(=O)CO,55.0
CC(=O)OC[N]C(=O)CO,CC(=O)OC[N-]C(=O)CO,79.2
CC(=O)OCNC(=O)[CH]O,CC(=O)OCNC(=O)[CH-]O,30.7
CC(=O)OCNC(=O)C[O],CC(=O)OCNC(=O)C[O-],63.5
[CH2]C(=O)OCNC(=O)COC(C)=O,[CH2-]C(=O)OCNC(=O)COC(C)=O,53.0
CC(=O)OC[N]C(=O)COC(C)=O,CC(=O)OC[N-]C(=O)COC(C)=O,76.3
CC(=O)O[CH]C(=O)NCOC(C)=O,CC(=O)O[CH-]C(=O)NCOC(C)=O,42.2
[CH2]C(=O)OCC(=O)NCOC(C)=O,[CH2-]C(=O)OCC(=O)NCOC(C)=O,56.5
[CH2]C(=O)OCNC(=O)COP(=O)(O)O,[CH2-]C(=O)OCNC(=O)COP(=O)(O)O,61.9
CC(=O)OCNC(=O)COP([O])(=O)O,CC(=O)OCNC(=O)COP(=O)([O-])O,113.5
[CH2]C(=O)OCNC(=O)COS(=O)(=O)O,[CH2-]C(=O)OCNC(=O)COS(=O)(=O)O,67.1
CC(=O)OCNC(=O)COS([O])(=O)=O,CC(=O)OCNC(=O)COS(=O)(=O)[O-],119.7
[CH2]C(=O)OCNC(=O)CS(C)(=O)=O,[CH2-]C(=O)OCNC(=O)CS(C)(=O)=O,55.9
CC(=O)OC[N]C(=O)CS(C)(=O)=O,CC(=O)OC[N-]C(=O)CS(C)(=O)=O,84.6
CC(=O)OCNC(=O)[CH]S(C)(=O)=O,CC(=O)OCNC(=O)[CH-]S(C)(=O)=O,70.9
[CH2]S(=O)(=O)CC(=O)NCOC(C)=O,[CH2-]S(=O)(=O)CC(=O)NCOC(C)=O,63.5